Calculated positions (Å) and forces (kcal/mol/Å, ±0.2), distorted molecules. Atoms in the order of the SMILES, hydrogens last

**CN(/C=C/C(=O)O)CC(N)=O**

Energy above the relaxed shape: 9.5 kcal/mol

C1: at (0.337, 1.701, 0.484); force (27.3, -13.1, -19.3)
N2: at (0.561, 0.301, 0.019); force (-42.9, 44.3, -3.7)
C3: at (-0.418, -0.276, -0.751); force (25.3, -5.4, 2.6)
C4: at (-1.626, 0.225, -1.097); force (16.9, 51.8, 31.6)
C5: at (-2.511, -0.561, -1.893); force (38.3, -24.0, 18.9)
O6: at (-2.273, -1.675, -2.278); force (5.6, -29.5, -16.5)
O7: at (-3.641, 0.017, -2.101); force (-75.6, 16.7, -30.7)
C8: at (1.881, -0.211, 0.119); force (-8.7, -11.9, -21.9)
C9: at (2.259, -0.651, 1.478); force (-55.2, -6.4, 33.9)
N10: at (1.225, -0.869, 2.362); force (-30.4, 11.9, -33.8)
O11: at (3.384, -0.817, 1.797); force (66.8, -7.7, 10.8)
H12: at (1.170, 1.971, 1.147); force (-8.5, -1.5, -3.7)
H13: at (0.303, 2.424, -0.359); force (1.7, -12.2, 7.6)
H14: at (-0.588, 1.762, 1.010); force (-14.6, 0.6, 11.1)
H15: at (-0.123, -1.261, -1.104); force (-7.1, 0.9, -2.3)
H16: at (-1.951, 1.248, -0.759); force (8.0, -29.8, -11.4)
H17: at (-4.171, -0.614, -2.648); force (11.9, 16.2, 13.8)
H18: at (1.959, -1.075, -0.531); force (1.1, -6.8, -2.1)
H19: at (2.633, 0.469, -0.230); force (7.9, 13.0, -3.1)
H20: at (0.250, -0.803, 2.045); force (23.9, -1.4, 6.7)
H21: at (1.399, -1.266, 3.252); force (8.4, -5.8, 11.5)

**C[Si](C)(C)[C@@H]1CC[C@H](CC(=O)O)C1**

Energy above the relaxed shape: 133.2 kcal/mol

C1: at (-1.371, 2.956, 1.720); force (-168.9, 9.3, -109.1)
Si2: at (-0.799, 1.984, 0.213); force (4.5, 1.5, -16.5)
C3: at (0.875, 2.593, -0.158); force (80.1, 104.4, 62.3)
C4: at (-1.746, 2.294, -1.425); force (-81.3, 22.6, 96.7)
C5: at (-0.654, 0.126, 0.536); force (-25.1, 39.8, 47.9)
C6: at (0.147, -0.191, 1.826); force (103.8, 69.8, -95.6)
C7: at (1.073, -1.349, 1.293); force (150.9, 115.9, 155.8)
C8: at (0.512, -1.947, 0.232); force (-42.4, -30.3, -182.7)
C9: at (1.406, -2.812, -0.771); force (-43.9, -11.8, 141.8)
C10: at (0.696, -3.392, -1.868); force (-101.5, -87.8, 40.0)
O11: at (-0.546, -3.602, -1.743); force (75.5, 22.5, -41.6)
O12: at (1.501, -4.118, -2.653); force (76.1, 90.3, 78.8)
C13: at (-0.093, -0.735, -0.524); force (132.1, 49.8, 58.9)
H14: at (-2.636, 2.616, 1.866); force (84.1, 11.3, 2.2)
H15: at (-1.605, 4.033, 1.535); force (19.5, -15.6, -0.3)
H16: at (-0.839, 2.808, 2.528); force (56.0, -18.0, 98.8)
H17: at (1.738, 2.600, 0.746); force (-57.6, -4.4, -42.2)
H18: at (1.449, 2.175, -0.913); force (15.6, -27.8, -40.6)
H19: at (0.944, 3.791, -0.454); force (-14.5, -64.8, 17.3)
H20: at (-2.827, 1.834, -1.176); force (50.8, 18.6, -25.7)
H21: at (-1.257, 1.843, -2.213); force (16.2, -18.5, -41.8)
H22: at (-1.917, 3.403, -1.503); force (7.4, -25.5, -8.6)
H23: at (-1.680, -0.122, 0.786); force (-11.4, -13.4, -6.9)
H24: at (-0.429, -0.479, 2.565); force (-64.0, -28.6, 86.8)
H25: at (0.784, 0.791, 2.116); force (-27.9, -57.3, -4.2)
H26: at (2.110, -0.779, 1.101); force (-44.9, -24.3, -11.8)
H27: at (1.461, -1.922, 2.137); force (-13.7, -16.0, 0.5)
H28: at (-0.311, -2.480, 0.519); force (-50.2, -43.5, 16.1)
H29: at (2.061, -2.127, -1.004); force (93.0, 71.5, -40.2)
H30: at (1.901, -3.512, 0.003); force (-12.6, 5.1, -47.0)
H31: at (1.053, -4.575, -3.246); force (-81.2, -75.4, -97.0)
H32: at (-0.769, -0.841, -1.187); force (-105.9, -41.3, -111.6)
H33: at (0.737, -0.119, -1.064); force (-18.3, -27.9, 19.6)